Conformers of CC(=O)N(C)CCF, computed (isolated molecules, atoms numbered as in the SMILES, hydrogens last, ±0.4 kJ/mol)

{"conformer": "1", "shape": "C1-C2-N4-C5 10°; C2-N4-C6-C7 -81°; N4-C6-C7-F8 -64°", "relative_energy_kj_per_mol": 0.0}
{"conformer": "2", "shape": "C1-C2-N4-C5 179°; C2-N4-C6-C7 96°; N4-C6-C7-F8 -67°", "relative_energy_kj_per_mol": 6.3}
{"conformer": "3", "shape": "C1-C2-N4-C5 0°; C2-N4-C6-C7 85°; N4-C6-C7-F8 174°", "relative_energy_kj_per_mol": 7.4}
{"conformer": "4", "shape": "C1-C2-N4-C5 -180°; C2-N4-C6-C7 92°; N4-C6-C7-F8 179°", "relative_energy_kj_per_mol": 9.6}
{"conformer": "5", "shape": "C1-C2-N4-C5 -5°; C2-N4-C6-C7 113°; N4-C6-C7-F8 -59°", "relative_energy_kj_per_mol": 10.3}

18
CC(=O)N(C)CCF conformer 1, 0.0 kJ/mol
C -1.440 0.911 -1.692
C -0.328 1.040 -0.678
O 0.488 1.949 -0.737
N -0.279 0.108 0.316
C -1.088 -1.097 0.326
C 0.830 0.195 1.248
C 2.100 -0.416 0.709
F 1.910 -1.783 0.511
H -1.342 1.734 -2.391
H -2.417 0.956 -1.214
H -1.372 -0.033 -2.231
H -0.625 -1.907 -0.239
H -1.209 -1.428 1.355
H -2.075 -0.895 -0.080
H 0.542 -0.310 2.170
H 1.021 1.245 1.460
H 2.920 -0.295 1.416
H 2.364 0.027 -0.248

18
CC(=O)N(C)CCF conformer 2, 6.3 kJ/mol
C -1.414 1.561 -0.687
C -1.250 0.610 0.475
O -1.890 0.753 1.504
N -0.381 -0.437 0.318
C -0.195 -1.347 1.431
C 0.528 -0.575 -0.796
C 1.921 -0.063 -0.505
F 1.886 1.312 -0.336
H -2.149 2.302 -0.394
H -1.769 1.039 -1.576
H -0.476 2.055 -0.931
H -0.040 -2.354 1.045
H 0.660 -1.071 2.051
H -1.085 -1.322 2.050
H 0.134 -0.054 -1.664
H 0.604 -1.634 -1.057
H 2.590 -0.282 -1.337
H 2.326 -0.496 0.409

18
CC(=O)N(C)CCF conformer 3, 7.4 kJ/mol
C 0.894 0.295 -2.242
C -0.019 0.659 -1.094
O -0.976 1.401 -1.255
N 0.261 0.129 0.131
C 1.365 -0.760 0.422
C -0.575 0.529 1.249
C -1.822 -0.328 1.312
F -2.534 -0.009 2.458
H 1.931 0.545 -2.027
H 0.840 -0.771 -2.463
H 0.558 0.853 -3.109
H 1.804 -1.141 -0.492
H 2.140 -0.250 0.996
H 1.013 -1.611 1.006
H -0.857 1.573 1.133
H -0.002 0.413 2.169
H -2.455 -0.138 0.448
H -1.567 -1.387 1.360

18
CC(=O)N(C)CCF conformer 4, 9.6 kJ/mol
C -0.380 -1.638 1.410
C -0.862 -1.192 0.048
O -1.498 -1.943 -0.673
N -0.579 0.093 -0.325
C -1.036 0.553 -1.624
C 0.291 0.973 0.424
C 1.725 0.885 -0.064
F 2.505 1.757 0.676
H 0.700 -1.545 1.514
H -0.846 -1.050 2.200
H -0.662 -2.678 1.526
H -1.874 -0.062 -1.932
H -1.348 1.594 -1.543
H -0.257 0.478 -2.384
H 0.258 0.734 1.483
H -0.063 1.998 0.309
H 2.120 -0.122 0.069
H 1.808 1.167 -1.113